Electron affinities of radicals (calculated, gas phase, 298.15 K, ±0.02 eV)

| radical | anion | electron affinity (eV) |
| --- | --- | --- |
| [O]CCCCCCCl | [O-]CCCCCCCl | 2.164 |